# Reaction energies, calculated (isolated molecules, 298.15 K, ±0.05 eV)

reaction: ΔH (eV), Gibbs energy of reaction (eV)
COc1ccc(S(=O)(=O)NC2SC2CC(=O)c2ccccc2)nn1 + [H][H] = COc1ccc(S(=O)(=O)NC2SC2CC(O)c2ccccc2)nn1: -0.595, -0.240
COc1ccc(S(=O)(=O)NC2SC2CC(=O)c2ccccc2)nn1 + C#N = COc1ccc(S(=O)(=O)NC2SC2CC(O)(C#N)c2ccccc2)nn1: -0.533, -0.030